Calculated geometry and vibrations (gas phase, Å, at the energy minimum)

O/N=C/[C@H]1CCCc2ncnnc2[C@@H]1C(F)(F)F, C10H11F3N4O

29
O/N=C/[C@H]1CCCc2ncnnc2[C@@H]1C(F)(F)F C10H11F3N4O
O -3.007 1.359 1.868
H 1.063 0.668 2.306
C 0.801 1.055 0.247
H 0.571 2.102 0.454
H 1.317 -1.887 -1.080
H 0.023 -3.115 0.714
C -0.243 -0.525 -1.544
F 2.990 1.341 1.090
H 1.763 -1.436 1.316
C 0.031 0.754 -1.021
C -0.981 0.506 1.933
H -0.207 -2.602 -1.580
H -1.193 -1.859 0.654
C 2.298 1.056 -0.021
F 2.620 1.967 -0.936
H -1.965 0.474 -4.097
C 0.234 -1.823 -0.962
C 0.436 0.257 1.509
C -1.366 0.532 -3.200
N -0.973 -0.618 -2.651
C 0.703 -1.255 1.495
N -1.091 1.754 -2.765
C -0.129 -2.056 0.503
N -0.384 1.855 -1.646
N -1.747 1.271 1.268
H -3.476 1.956 1.280
H -1.341 0.014 2.835
F 2.758 -0.124 -0.471
H 0.495 -1.622 2.503

Harmonic vibrations (cm^-1): 42, 51, 59, 92, 113, 120, 162, 175, 217, 257, 273, 291, 315, 334, 351, 369, 417, 440, 460, 496, 531, 538, 547, 596, 628, 650, 708, 738, 776, 814, 840, 853, 888, 924, 932, 964, 968, 983, 992, 1040, 1056, 1076, 1119, 1135, 1151, 1158, 1173, 1212, 1227, 1250, 1274, 1287, 1289, 1296, 1314, 1335, 1363, 1380, 1389, 1399, 1410, 1414, 1445, 1465, 1486, 1495, 1503, 1561, 1584, 1708, 3034, 3036, 3045, 3062, 3083, 3085, 3098, 3106, 3120, 3205, 3838
Zero-point energy: 5.927 eV
Entropy at 298.15 K (vibrations below 60 cm^-1 counted as 60): 520.2 J/(mol K)
Rotational constants (GHz): 0.477, 0.426, 0.346

O/N=C\[C@H]1CCCc2ncnnc2[C@@H]1C(F)(F)F, C10H11F3N4O

29
O/N=C\[C@H]1CCCc2ncnnc2[C@@H]1C(F)(F)F C10H11F3N4O
O -2.633 -2.359 1.562
H -1.236 1.590 1.044
C 0.658 1.453 1.855
C -0.785 -0.494 1.049
F 0.783 2.780 1.805
F 1.885 0.943 1.671
C 0.559 2.262 -2.950
H -3.394 -2.942 1.607
H -0.152 -2.511 1.172
N -0.374 2.884 -2.243
H -2.116 -0.223 -0.757
C -1.964 -0.783 0.159
H 0.764 2.674 -3.927
C 0.041 1.355 -0.569
H -1.143 -0.569 2.076
H 1.108 -1.372 1.593
C 0.996 0.696 -1.373
C 0.303 -1.565 0.882
N -0.630 2.412 -1.028
H 2.473 -0.289 -0.205
H 1.512 -2.601 -0.530
C -0.361 0.970 0.836
H 0.086 -1.888 -1.242
H 2.316 -0.827 -1.869
F 0.284 1.131 3.097
N 1.249 1.180 -2.584
N -2.867 -1.660 0.369
C 0.885 -1.709 -0.518
C 1.752 -0.539 -0.984

Harmonic vibrations (cm^-1): 45, 51, 61, 81, 99, 126, 166, 198, 222, 250, 282, 292, 326, 328, 355, 392, 437, 458, 462, 530, 538, 548, 578, 604, 643, 694, 708, 741, 761, 824, 835, 860, 878, 896, 905, 933, 962, 978, 984, 1033, 1060, 1087, 1116, 1136, 1151, 1170, 1180, 1208, 1230, 1250, 1278, 1282, 1293, 1312, 1322, 1338, 1351, 1384, 1386, 1394, 1398, 1414, 1419, 1462, 1486, 1497, 1505, 1562, 1581, 1704, 3034, 3057, 3065, 3067, 3081, 3087, 3107, 3119, 3168, 3208, 3842
Zero-point energy: 5.943 eV
Entropy at 298.15 K (vibrations below 60 cm^-1 counted as 60): 518.7 J/(mol K)
Rotational constants (GHz): 0.524, 0.382, 0.309